**Bond lengths and angles, calculated (isolated molecules, atoms numbered as in the SMILES, hydrogens last)**

**O/N=C/[C@@H]1[C@@H](Cl)CCN[C@@H]1S**

bond: length (Å)
O1-N2: 1.401
N2=C3: 1.272
C3-C4: 1.497
C4-C5: 1.522
C5-Cl6: 1.792
C5-C7: 1.516
C7-C8: 1.521
C8-N9: 1.459
N9-C10: 1.435
C10-S11: 1.869
C10-C4: 1.537

angle: value (degrees)
O1-N2-C3: 110.7
N2-C3-C4: 118.6
C3-C4-C5: 111.9
C3-C4-C10: 111.2
C5-C4-C10: 109.9
C4-C5-Cl6: 109.6
C4-C5-C7: 111.3
Cl6-C5-C7: 110.1
C5-C7-C8: 109.5
C7-C8-N9: 109.1
C8-N9-C10: 113.8
N9-C10-S11: 111.4
N9-C10-C4: 109.6
S11-C10-C4: 112.4

**O/N=C/[C@H]1[C@H](Cl)CCN[C@@H]1S**

bond: length (Å)
O1-N2: 1.398
N2=C3: 1.272
C3-C4: 1.492
C4-C5: 1.529
C5-Cl6: 1.791
C5-C7: 1.516
C7-C8: 1.526
C8-N9: 1.459
N9-C10: 1.449
C10-S11: 1.814
C10-C4: 1.546

angle: value (degrees)
O1-N2-C3: 110.7
N2-C3-C4: 119.3
C3-C4-C5: 111.6
C3-C4-C10: 111.0
C5-C4-C10: 107.8
C4-C5-Cl6: 110.2
C4-C5-C7: 111.6
Cl6-C5-C7: 109.8
C5-C7-C8: 109.7
C7-C8-N9: 113.2
C8-N9-C10: 111.9
N9-C10-S11: 109.9
N9-C10-C4: 114.3
S11-C10-C4: 108.1

**C=C(C)/C(C)=C/Cl**

bond: length (Å)
C1=C2: 1.341
C2-C3: 1.503
C2-C4: 1.475
C4-C5: 1.498
C4=C6: 1.341
C6-Cl7: 1.726

angle: value (degrees)
C1-C2-C3: 120.0
C1-C2-C4: 120.9
C3-C2-C4: 119.0
C2-C4-C5: 118.8
C2-C4-C6: 118.6
C5-C4-C6: 122.6
C4-C6-Cl7: 124.4

**CC(=O)Cc1ccc(CO)[nH]1**

bond: length (Å)
C1-C2: 1.501
C2=O3: 1.213
C2-C4: 1.520
C4-C5: 1.494
C5:C6: 1.375
C6:C7: 1.422
C7:C8: 1.375
C8-C9: 1.486
C9-O10: 1.425
C8:N11: 1.371
N11:C5: 1.368

angle: value (degrees)
C1-C2-O3: 122.7
C1-C2-C4: 117.3
O3-C2-C4: 120.0
C2-C4-C5: 109.0
C4-C5-C6: 131.4
C4-C5-N11: 120.9
C6-C5-N11: 107.7
C5-C6-C7: 107.2
C6-C7-C8: 107.6
C7-C8-C9: 130.8
C7-C8-N11: 107.4
C9-C8-N11: 121.8
C8-C9-O10: 112.9
C8-N11-C5: 110.1

**O=C(O)[SiH2]OCC(F)F**

bond: length (Å)
O1=C2: 1.207
C2-O3: 1.351
C2-Si4: 1.913
Si4-O5: 1.629
O5-C6: 1.407
C6-C7: 1.508
C7-F8: 1.354
C7-F9: 1.365

angle: value (degrees)
O1-C2-O3: 122.2
O1-C2-Si4: 124.6
O3-C2-Si4: 113.2
C2-Si4-O5: 108.7
Si4-O5-C6: 128.6
O5-C6-C7: 111.6
C6-C7-F8: 108.9
C6-C7-F9: 108.6
F8-C7-F9: 107.3

**SCc1cccs1**

bond: length (Å)
S1-C2: 1.821
C2-C3: 1.490
C3:C4: 1.368
C4:C5: 1.423
C5:C6: 1.364
C6:S7: 1.713
S7:C3: 1.721

angle: value (degrees)
S1-C2-C3: 114.6
C2-C3-C4: 126.9
C2-C3-S7: 122.2
C4-C3-S7: 110.9
C3-C4-C5: 113.0
C4-C5-C6: 112.2
C5-C6-S7: 111.8
C6-S7-C3: 92.1